Vibrations (calculated, gas phase, harmonic)

O=[N+]([O-])c1cnnnc1S[C@@]12CCC[C@@H]1OCC2, C10H12N4O3S

Frequencies (harmonic, cm-1): 22, 51, 67, 88, 123, 136, 153, 198, 216, 232, 253, 302, 320, 370, 386, 401, 409, 465, 508, 524, 560, 580, 589, 617, 711, 745, 776, 790, 793, 828, 853, 860, 890, 910, 931, 952, 972, 975, 981, 982, 1032, 1056, 1086, 1091, 1116, 1138, 1148, 1165, 1180, 1199, 1212, 1239, 1260, 1273, 1280, 1305, 1326, 1336, 1347, 1351, 1359, 1363, 1377, 1390, 1479, 1487, 1492, 1509, 1523, 1527, 1564, 1623, 3002, 3052, 3056, 3059, 3065, 3081, 3108, 3109, 3121, 3125, 3137, 3226
Zero-point energy: 6.230 eV
Entropy at 298.15 K (vibrations below 60 cm^-1 counted as 60): 515.8 J/(mol K)
Rotational constants (GHz): 0.737, 0.281, 0.229

CSCC(=S)OCC(C)=O, C6H10O2S2

Frequencies (harmonic, cm-1): 40, 44, 56, 90, 101, 123, 161, 182, 249, 287, 299, 361, 413, 467, 509, 601, 629, 721, 744, 772, 790, 861, 881, 982, 993, 1013, 1065, 1091, 1146, 1231, 1252, 1277, 1286, 1330, 1362, 1389, 1399, 1454, 1459, 1466, 1471, 1482, 1490, 1783, 3045, 3048, 3078, 3081, 3119, 3138, 3147, 3148, 3151, 3170
Zero-point energy: 4.211 eV
Entropy at 298.15 K (vibrations below 60 cm^-1 counted as 60): 466.9 J/(mol K)
Rotational constants (GHz): 1.497, 0.619, 0.567